# Interaction energies, calculated (isolated molecules, molecules kept rigid in the shapes that they have in contact, zero with the same shapes far apart, machine-learned potential, ±0.4 kJ/mol)

## CSSC and CC(C)C, S···C

distance (Å)  energy (kJ/mol)
3.70          -6
3.90          -10
4.10          -11
4.30          -10
4.50          -9
4.80          -7
5.10          -5
5.60          -3
6.10          -2
7.10          -1
8.10          0
10.10         0

## Cc1ccccc1 and CC(C)C, C···C

distance (Å)  energy (kJ/mol)
3.26          -6
3.46          -13
3.66          -14
3.86          -14
4.06          -12
4.36          -9
4.66          -6
5.16          -4
5.66          -2
6.66          -1
7.66          0
9.66          0

## C[C@@H](N)S and Fc1ccccc1, S···C

distance (Å)  energy (kJ/mol)
3.64          -8
3.84          -16
4.04          -18
4.24          -17
4.44          -15
4.74          -11
5.04          -9
5.54          -5
6.04          -3
7.04          -1
8.04          -1
10.04         0

## CCC[C@@H]1CO1 and F, O···H

distance (Å)  energy (kJ/mol)
1.25          -3
1.45          -38
1.65          -46
1.85          -42
2.05          -35
2.35          -26
2.65          -18
3.15          -10
3.65          -6
4.65          -3
5.65          -1
7.65          -1

## C[NH3+] and NO, H···N

distance (Å)  energy (kJ/mol)
1.37          -65
1.57          -102
1.77          -111
1.97          -106
2.17          -97
2.47          -81
2.77          -68
3.27          -51
3.77          -40
4.77          -26
5.77          -18
7.77          -10

## C/C(CF)=N/O and C=O, H···O

distance (Å)  energy (kJ/mol)
1.46          -6
1.66          -28
1.86          -33
2.06          -30
2.26          -26
2.56          -19
2.86          -14
3.36          -8
3.86          -5
4.86          -2
5.86          -1
7.86          0